Binding of pairs of molecules, calculated (isolated molecules, best geometry found, against the relaxed molecules far apart, ±0.1 kcal/mol)

{"pair": "FC1CCCC1 with aniline, Nc1ccccc1", "binding_energy_kcal_per_mol": 5.3, "closest_contact": "F···H 2.15 Å"}